**Computed heats of reaction (isolated molecules, 298.15 K, ±1.8 to 4 kJ/mol)**

reaction	heat of reaction (kJ/mol)
OC1CCC1OC(F)(F)F -> O=C1CCC1OC(F)(F)F + [H][H] (hydrogen)	83
OC1(O)CCC1OC(F)(F)F -> O=C1CCC1OC(F)(F)F + O (water)	40
CN=C1CCC1OC(F)(F)F + O (water) -> O=C1CCC1OC(F)(F)F + CN (methylamine)	10
COC1(O)CCC1OC(F)(F)F -> O=C1CCC1OC(F)(F)F + CO (methanol)	59
O=C1C(Cl)CC1OC(F)(F)F + Cl (hydrogen chloride) -> O=C1CCC1OC(F)(F)F + ClCl (chlorine)	109
ON=C1CCC1OC(F)(F)F + O (water) -> O=C1CCC1OC(F)(F)F + NO (hydroxylamine)	39
N#CC1(O)CCC1OC(F)(F)F -> O=C1CCC1OC(F)(F)F + C#N (hydrogen cyanide)	57
O=C1CC(Cl)C1OC(F)(F)F + Cl (hydrogen chloride) -> O=C1CCC1OC(F)(F)F + ClCl (chlorine)	115
OC1(O)CCC1Oc1ccccc1 -> O=C1CCC1Oc1ccccc1 + O (water)	39
O=C1C(Cl)CC1Oc1ccccc1 + Cl (hydrogen chloride) -> O=C1CCC1Oc1ccccc1 + ClCl (chlorine)	109
O=C1CCC1Oc1cccc([N+](=O)[O-])c1 + O (water) -> O=C1CCC1Oc1ccccc1 + O[N+](=O)[O-] (nitric acid)	127
CN=C1CCC1Oc1ccccc1 + O (water) -> O=C1CCC1Oc1ccccc1 + CN (methylamine)	7
N#CC1(O)CCC1Oc1ccccc1 -> O=C1CCC1Oc1ccccc1 + C#N (hydrogen cyanide)	60
O=C1CCC1Oc1ccccc1Cl + Cl (hydrogen chloride) -> O=C1CCC1Oc1ccccc1 + ClCl (chlorine)	112
COC1(O)CCC1Oc1ccccc1 -> O=C1CCC1Oc1ccccc1 + CO (methanol)	59
OC1CCC1Oc1ccccc1 -> O=C1CCC1Oc1ccccc1 + [H][H] (hydrogen)	75
ON=C1CCC1[SiH3] + O (water) -> O=C1CCC1[SiH3] + NO (hydroxylamine)	31
N#CC1(O)CCC1[SiH3] -> O=C1CCC1[SiH3] + C#N (hydrogen cyanide)	36
O=C1CC(Cl)C1[SiH3] + Cl (hydrogen chloride) -> O=C1CCC1[SiH3] + ClCl (chlorine)	123
CN=C1CCC1[SiH3] + O (water) -> O=C1CCC1[SiH3] + CN (methylamine)	0
OC1(O)CCC1[SiH3] -> O=C1CCC1[SiH3] + O (water)	13
OC1CCC1[SiH3] -> O=C1CCC1[SiH3] + [H][H] (hydrogen)	47
O=C1C([SiH3])CC1Cl + Cl (hydrogen chloride) -> O=C1CCC1[SiH3] + ClCl (chlorine)	114
COC1(O)CCC1[SiH3] -> O=C1CCC1[SiH3] + CO (methanol)	33
OC1CCC1c1ccc(C(F)(F)F)cc1 -> O=C1CCC1c1ccc(C(F)(F)F)cc1 + [H][H] (hydrogen)	61
CN=C1CCC1c1ccc(C(F)(F)F)cc1 + O (water) -> O=C1CCC1c1ccc(C(F)(F)F)cc1 + CN (methylamine)	5
O=C1CCC1c1ccc(C(F)(F)F)c(Cl)c1 + Cl (hydrogen chloride) -> O=C1CCC1c1ccc(C(F)(F)F)cc1 + ClCl (chlorine)	110
O=C1CCC1c1ccc(C(F)(F)F)c([N+](=O)[O-])c1 + O (water) -> O=C1CCC1c1ccc(C(F)(F)F)cc1 + O[N+](=O)[O-] (nitric acid)	94
OC1(O)CCC1c1ccc(C(F)(F)F)cc1 -> O=C1CCC1c1ccc(C(F)(F)F)cc1 + O (water)	27
O=C1CCC1c1ccc(C(F)(F)F)cc1[N+](=O)[O-] + O (water) -> O=C1CCC1c1ccc(C(F)(F)F)cc1 + O[N+](=O)[O-] (nitric acid)	112
Cc1ccc(C2CCC2=O)cc1 + FC(F)F (fluoroform) -> O=C1CCC1c1ccc(C(F)(F)F)cc1 + C (methane)	-24
COC1(O)CCC1c1ccc(C(F)(F)F)cc1 -> O=C1CCC1c1ccc(C(F)(F)F)cc1 + CO (methanol)	46
ON=C1CCC1c1ccc(Cl)cc1 + O (water) -> O=C1CCC1c1ccc(Cl)cc1 + NO (hydroxylamine)	33
O=C1CCC1c1ccc(Cl)c(Cl)c1 + Cl (hydrogen chloride) -> O=C1CCC1c1ccc(Cl)cc1 + ClCl (chlorine)	114
CN=C1CCC1c1ccc(Cl)cc1 + O (water) -> O=C1CCC1c1ccc(Cl)cc1 + CN (methylamine)	5
COC1(O)CCC1c1ccc(Cl)cc1 -> O=C1CCC1c1ccc(Cl)cc1 + CO (methanol)	46
O=C1CCC1c1ccc(Cl)cc1[N+](=O)[O-] + O (water) -> O=C1CCC1c1ccc(Cl)cc1 + O[N+](=O)[O-] (nitric acid)	114
N#CC1(O)CCC1c1ccc(Cl)cc1 -> O=C1CCC1c1ccc(Cl)cc1 + C#N (hydrogen cyanide)	48
OC1(O)CCC1c1ccc(Cl)cc1 -> O=C1CCC1c1ccc(Cl)cc1 + O (water)	27
O=C1CCC1c1ccc(Cl)cc1Cl + Cl (hydrogen chloride) -> O=C1CCC1c1ccc(Cl)cc1 + ClCl (chlorine)	122
OC1CCC1c1ccc(F)cc1 -> O=C1CCC1c1ccc(F)cc1 + [H][H] (hydrogen)	60
O=C1CCC1(Cl)c1ccc(F)cc1 + Cl (hydrogen chloride) -> O=C1CCC1c1ccc(F)cc1 + ClCl (chlorine)	120
OC1(O)CCC1c1ccc(F)cc1 -> O=C1CCC1c1ccc(F)cc1 + O (water)	27
O=C1CC(Cl)C1c1ccc(F)cc1 + Cl (hydrogen chloride) -> O=C1CCC1c1ccc(F)cc1 + ClCl (chlorine)	124
ON=C1CCC1c1ccc(F)cc1 + O (water) -> O=C1CCC1c1ccc(F)cc1 + NO (hydroxylamine)	33
O=C1CCC1c1ccc(F)cc1Cl + Cl (hydrogen chloride) -> O=C1CCC1c1ccc(F)cc1 + ClCl (chlorine)	122
O=C1CCC1c1ccc(F)c(Cl)c1 + Cl (hydrogen chloride) -> O=C1CCC1c1ccc(F)cc1 + ClCl (chlorine)	112
N#CC1(O)CCC1c1ccc(F)cc1 -> O=C1CCC1c1ccc(F)cc1 + C#N (hydrogen cyanide)	49
O=C1CCC1c1occc1[N+](=O)[O-] + O (water) -> O=C1CCC1c1ccco1 + O[N+](=O)[O-] (nitric acid)	122
O=C1CCC1(Cl)c1ccco1 + Cl (hydrogen chloride) -> O=C1CCC1c1ccco1 + ClCl (chlorine)	116
O=C1CCC1c1occc1Cl + Cl (hydrogen chloride) -> O=C1CCC1c1ccco1 + ClCl (chlorine)	113
COC1(O)CCC1c1ccco1 -> O=C1CCC1c1ccco1 + CO (methanol)	47
ON=C1CCC1c1ccco1 + O (water) -> O=C1CCC1c1ccco1 + NO (hydroxylamine)	34
O=C1CCC1c1ccc([N+](=O)[O-])o1 + O (water) -> O=C1CCC1c1ccco1 + O[N+](=O)[O-] (nitric acid)	109
O=C1CC(Cl)C1c1ccco1 + Cl (hydrogen chloride) -> O=C1CCC1c1ccco1 + ClCl (chlorine)	124
O=C1CCC1c1cc(Cl)co1 + Cl (hydrogen chloride) -> O=C1CCC1c1ccco1 + ClCl (chlorine)	109
CN=C1CCC1c1cccs1 + O (water) -> O=C1CCC1c1cccs1 + CN (methylamine)	4
O=C1CCC1c1sccc1[N+](=O)[O-] + O (water) -> O=C1CCC1c1cccs1 + O[N+](=O)[O-] (nitric acid)	124
OC1CCC1c1cccs1 -> O=C1CCC1c1cccs1 + [H][H] (hydrogen)	63
O=C1CCC1c1cc(Cl)cs1 + Cl (hydrogen chloride) -> O=C1CCC1c1cccs1 + ClCl (chlorine)	116
OC1(O)CCC1c1cccs1 -> O=C1CCC1c1cccs1 + O (water)	29
COC1(O)CCC1c1cccs1 -> O=C1CCC1c1cccs1 + CO (methanol)	48
O=C1CCC1(Cl)c1cccs1 + Cl (hydrogen chloride) -> O=C1CCC1c1cccs1 + ClCl (chlorine)	120
O=C1CCC1c1sccc1Cl + Cl (hydrogen chloride) -> O=C1CCC1c1cccs1 + ClCl (chlorine)	119